# Reaction enthalpies from bond strengths, calculated (isolated molecules, 298.15 K, bond dissociation enthalpies in kJ/mol, from a machine-learned potential, ±2 kJ/mol)

CS(=O)(=O)CC(Br)CC=O + [H][H] -> O=CCCBr + CS(C)(=O)=O
Broken: C-C in CS(=O)(=O)CC(Br)CC=O 383, H-H in [H][H] 435
Formed: C-H in O=CCCBr 415, C-H in CS(C)(=O)=O 438
ΔH = 818 - 853 = -35 kJ/mol

C1CC2CCC2N1 + ClCl -> ClC12CCC1CCN2 + Cl
Broken: C-H in C1CC2CCC2N1 408, Cl-Cl in ClCl 242
Formed: C-Cl in ClC12CCC1CCN2 361, H-Cl in Cl 431
ΔH = 650 - 792 = -142 kJ/mol

C=CCC=CP(=O)(OC)OC + OO -> O + C=CCC(O)=CP(=O)(OC)OC
Broken: H-C in C=CCC=CP(=O)(OC)OC 447, O-O in OO 210
Formed: H-O in O 496, C-O in C=CCC(O)=CP(=O)(OC)OC 489
ΔH = 657 - 985 = -328 kJ/mol

COc1cccc(C=CCBr)c1 + BrBr -> BrC=CCBr + COc1cccc(Br)c1
Broken: C-C in COc1cccc(C=CCBr)c1 492, Br-Br in BrBr 192
Formed: C-Br in BrC=CCBr 338, C-Br in COc1cccc(Br)c1 343
ΔH = 684 - 681 = 3 kJ/mol